Computed heats of reaction (isolated molecules, 298.15 K, ±4 kJ/mol):

| reaction | type | heat of reaction (kJ/mol) | ΔG (kJ/mol) |
| --- | --- | --- | --- |
| Brc1cccc(Cc2ccccc2)n1 + nitric acid (O[N+](=O)[O-]) -> O=[N+]([O-])c1cc(Br)nc(Cc2ccccc2)c1 + water (O) | nitration of the aromatic ring with nitric acid | -112.8 | -106.1 |
| Brc1cccc(Cc2ccccc2)n1 + chlorine (ClCl) -> Clc1cc(Br)nc(Cc2ccccc2)c1 + hydrogen chloride (Cl) | chlorination of the aromatic ring | -120.5 | -117.5 |